Tautomers, computed (gas phase, 298.15 K, ±1.7 kJ/mol)

tautomer A: tautomer B; ΔH (A to B) (kJ/mol); ΔG (A to B) (kJ/mol)
C=C(O)OCNCCO: CC(=O)OCNCCO; -111.2; -113.1
C=CC1=CN=CNC1=C: C=Cc1cncnc1C; -74.9; -76.5
C=c1ncncc1=CC: C=Cc1cncnc1C; -95.9; -97.6
C=CC1=CNC=NC1=C: C=Cc1cncnc1C; -82.4; -83.2